Relaxed molecules, computed positions (Å). Atoms in the order of the SMILES, hydrogens last

O1: at (-0.112, -4.583, -1.187)
C2: at (0.566, -3.714, -0.706)
O3: at (1.909, -3.757, -0.684)
C4: at (0.059, -2.456, -0.056)
C5: at (-1.432, -2.374, -0.068)
N6: at (-2.130, -1.390, 0.341)
O7: at (-1.256, -0.389, 0.846)
C8: at (-1.882, 0.810, 1.044)
O9: at (-3.029, 1.038, 0.815)
C10: at (-0.868, 1.798, 1.582)
C11: at (0.146, 2.192, 0.551)
C12: at (0.135, 3.312, -0.233)
C13: at (1.244, 3.382, -1.120)
C14: at (2.081, 2.312, -0.990)
S15: at (1.522, 1.218, 0.203)
H16: at (2.166, -4.583, -1.114)
H17: at (0.496, -1.592, -0.560)
H18: at (0.441, -2.412, 0.965)
H19: at (-2.007, -3.204, -0.456)
H20: at (-0.381, 1.360, 2.453)
H21: at (-1.423, 2.677, 1.896)
H22: at (-0.643, 4.059, -0.171)
H23: at (1.413, 4.187, -1.818)
H24: at (2.988, 2.107, -1.530)

Bonds of each atom but hydrogen, with their lengths:
O1: C2 1.203
C2: O1 1.203, O3 1.344, C4 1.504
O3: C2 1.344, H16 0.966
C4: C2 1.504, C5 1.493, H17 1.092, H18 1.091
C5: C4 1.493, N6 1.274, H19 1.082
N6: C5 1.274, O7 1.422
O7: N6 1.422, C8 1.367
C8: O7 1.367, O9 1.192, C10 1.515
O9: C8 1.192
C10: C8 1.515, C11 1.499, H20 1.090, H21 1.086
C11: C10 1.499, C12 1.367, S15 1.721
C12: C11 1.367, C13 1.422, H22 1.080
C13: C12 1.422, C14 1.365, H23 1.079
C14: C13 1.365, S15 1.712, H24 1.075
S15: C11 1.721, C14 1.712

Double bonds: O1=C2, C5=N6, C8=O9
Aromatic bonds: C11:C12, C11:S15, C12:C13, C13:C14, C14:S15

C5=N6 Z: C4 and O7 on the same side

SMILES: O=C(O)C/C=N\OC(=O)Cc1cccs1


C1: at (0.533, 4.489, -0.725)
C2: at (0.325, 3.030, -1.013)
C3: at (-0.959, 2.478, -0.999)
C4: at (-1.158, 1.126, -1.233)
C5: at (-0.080, 0.280, -1.497)
C6: at (-0.299, -1.197, -1.708)
C7: at (-0.892, -1.871, -0.475)
C8: at (-2.034, -2.508, -0.546)
O9: at (-3.047, -3.086, -0.566)
Si10: at (-0.061, -1.842, 1.197)
C11: at (-0.158, -0.144, 1.965)
C12: at (-0.920, -3.082, 2.295)
C13: at (1.730, -2.302, 0.940)
C14: at (1.197, 0.828, -1.525)
C15: at (1.397, 2.187, -1.285)
H16: at (0.462, 4.688, 0.346)
H17: at (-0.221, 5.099, -1.222)
H18: at (1.515, 4.820, -1.060)
H19: at (-1.809, 3.117, -0.796)
H20: at (-2.160, 0.715, -1.197)
H21: at (0.656, -1.666, -1.951)
H22: at (-0.955, -1.356, -2.566)
H23: at (-1.196, 0.163, 2.100)
H24: at (0.324, -0.147, 2.945)
H25: at (0.333, 0.605, 1.344)
H26: at (-1.977, -2.843, 2.418)
H27: at (-0.465, -3.082, 3.287)
H28: at (-0.848, -4.094, 1.893)
H29: at (2.265, -2.303, 1.891)
H30: at (1.825, -3.294, 0.496)
H31: at (2.227, -1.586, 0.285)
H32: at (2.047, 0.190, -1.734)
H33: at (2.401, 2.591, -1.309)

Bonds of each atom but hydrogen, with their lengths:
C1: C2 1.502, H16 1.092, H17 1.090, H18 1.089
C2: C1 1.502, C3 1.398, C15 1.391
C3: C2 1.398, C4 1.386, H19 1.083
C4: C3 1.386, C5 1.396, H20 1.084
C5: C4 1.396, C6 1.508, C14 1.390
C6: C5 1.508, C7 1.525, H21 1.091, H22 1.092
C7: C6 1.525, C8 1.310, Si10 1.867
C8: C7 1.310, O9 1.166
O9: C8 1.166
Si10: C7 1.867, C11 1.866, C12 1.866, C13 1.867
C11: Si10 1.866, H23 1.091, H24 1.092, H25 1.090
C12: Si10 1.866, H26 1.091, H27 1.091, H28 1.091
C13: Si10 1.867, H29 1.091, H30 1.091, H31 1.090
C14: C5 1.390, C15 1.394, H32 1.083
C15: C2 1.391, C14 1.394, H33 1.083

Double bonds: C7=C8, C8=O9
Aromatic bonds: C2:C3, C2:C15, C3:C4, C4:C5, C5:C14, C14:C15

SMILES: Cc1ccc(CC(=C=O)[Si](C)(C)C)cc1


C1: at (-0.535, 0.738, -3.641)
C2: at (-0.233, 1.043, -2.515)
C3: at (0.071, 1.350, -1.120)
C4: at (0.090, 0.083, -0.255)
O5: at (-1.084, -0.661, -0.437)
O6: at (1.223, -0.630, -0.692)
C7: at (1.460, -1.851, -0.011)
C8: at (0.185, 0.451, 1.206)
C9: at (-1.033, 0.940, 1.934)
C10: at (-0.448, -0.402, 2.265)
H11: at (-0.778, 0.489, -4.644)
H12: at (-0.686, 2.024, -0.722)
H13: at (1.043, 1.837, -1.042)
H14: at (-1.227, -0.730, -1.388)
H15: at (1.774, -1.678, 1.019)
H16: at (0.571, -2.482, -0.014)
H17: at (2.259, -2.347, -0.552)
H18: at (1.126, 0.923, 1.453)
H19: at (-1.962, 0.941, 1.384)
H20: at (-0.906, 1.744, 2.642)
H21: at (0.085, -0.513, 3.198)
H22: at (-0.997, -1.269, 1.933)

Bonds of each atom but hydrogen, with their lengths:
C1: C2 1.205, H11 1.062
C2: C1 1.205, C3 1.460
C3: C2 1.460, C4 1.534, H12 1.089, H13 1.090
C4: C3 1.534, O5 1.402, O6 1.408, C8 1.510
O5: C4 1.402, H14 0.964
O6: C4 1.408, C7 1.418
C7: O6 1.418, H15 1.091, H16 1.090, H17 1.085
C8: C4 1.510, C9 1.501, C10 1.500, H18 1.081
C9: C8 1.501, C10 1.501, H19 1.080, H20 1.079
C10: C8 1.500, C9 1.501, H21 1.080, H22 1.079

Triple bond: C1#C2

SMILES: C#CC[C@@](O)(OC)C1CC1


C1: at (1.049, -0.322, 2.259)
C2: at (-0.380, -0.141, 1.846)
O3: at (-1.186, 0.475, 2.508)
C4: at (-0.842, -0.764, 0.526)
O5: at (-2.176, -0.435, 0.290)
C6: at (0.057, -0.343, -0.601)
C7: at (-0.357, 0.418, -1.608)
C8: at (0.534, 0.834, -2.727)
F9: at (1.821, 0.462, -2.505)
F10: at (0.524, 2.192, -2.838)
H11: at (1.160, -0.074, 3.310)
H12: at (1.383, -1.342, 2.074)
H13: at (1.676, 0.343, 1.665)
H14: at (-0.736, -1.852, 0.654)
H15: at (-2.461, 0.061, 1.071)
H16: at (1.080, -0.693, -0.571)
H17: at (-1.382, 0.756, -1.661)
H18: at (0.235, 0.427, -3.692)

Bonds of each atom but hydrogen, with their lengths:
C1: C2 1.498, H11 1.086, H12 1.089, H13 1.090
C2: C1 1.498, O3 1.211, C4 1.531
O3: C2 1.211
C4: C2 1.531, O5 1.394, C6 1.502, H14 1.101
O5: C4 1.394, H15 0.968
C6: C4 1.502, C7 1.328, H16 1.082
C7: C6 1.328, C8 1.490, H17 1.081
C8: C7 1.490, F9 1.358, F10 1.363, H18 1.089
F9: C8 1.358
F10: C8 1.363

Double bonds: C2=O3, C6=C7

C4 [C@@H]: H14, O5, C6 clockwise seen from C2
C6=C7 E: C4 and C8 on opposite sides

SMILES: CC(=O)[C@@H](O)/C=C/C(F)F


C1: at (-0.248, 1.842, 1.328)
C2: at (0.127, 0.416, 0.915)
C3: at (-0.372, 0.103, -0.485)
S4: at (-0.289, -1.679, -0.787)
C5: at (-1.008, -1.614, -2.429)
O6: at (-1.307, -2.284, 0.108)
C7: at (1.628, 0.270, 0.985)
O8: at (2.380, 0.324, 0.047)
O9: at (2.054, 0.118, 2.252)
H10: at (0.114, 2.063, 2.330)
H11: at (0.181, 2.565, 0.634)
H12: at (-1.330, 1.956, 1.318)
H13: at (-0.317, -0.286, 1.623)
H14: at (0.232, 0.610, -1.239)
H15: at (-1.424, 0.377, -0.585)
H16: at (-0.355, -1.046, -3.088)
H17: at (-1.995, -1.161, -2.360)
H18: at (-1.092, -2.640, -2.779)
H19: at (3.018, 0.068, 2.213)

Bonds of each atom but hydrogen, with their lengths:
C1: C2 1.531, H10 1.088, H11 1.090, H12 1.088
C2: C1 1.531, C3 1.519, C7 1.510, H13 1.091
C3: C2 1.519, S4 1.809, H14 1.091, H15 1.092
S4: C3 1.809, C5 1.794, O6 1.484
C5: S4 1.794, H16 1.088, H17 1.088, H18 1.087
O6: S4 1.484
C7: C2 1.510, O8 1.203, O9 1.345
O8: C7 1.203
O9: C7 1.345, H19 0.966

Double bonds: S4=O6, C7=O8

C2 [C@@H]: H13, C3, C7 clockwise seen from C1

SMILES: C[C@@H](C[S@](C)=O)C(=O)O


N1: at (-2.126, 2.257, -1.169)
C2: at (-2.076, 1.961, 0.251)
C3: at (-1.087, 0.929, 0.715)
C4: at (-0.245, 0.248, -0.071)
C5: at (0.691, -0.738, 0.441)
C6: at (1.539, -1.434, -0.325)
C7: at (2.472, -2.431, 0.251)
F8: at (2.259, -3.658, -0.301)
F9: at (3.762, -2.102, -0.043)
H10: at (-2.349, 1.426, -1.700)
H11: at (-1.227, 2.585, -1.496)
H12: at (-1.881, 2.892, 0.787)
H13: at (-3.074, 1.648, 0.568)
H14: at (-1.074, 0.735, 1.784)
H15: at (-0.238, 0.422, -1.141)
H16: at (0.687, -0.908, 1.513)
H17: at (1.583, -1.303, -1.399)
H18: at (2.387, -2.527, 1.333)

Bonds of each atom but hydrogen, with their lengths:
N1: C2 1.451, H10 1.011, H11 1.011
C2: N1 1.451, C3 1.503, H12 1.092, H13 1.093
C3: C2 1.503, C4 1.338, H14 1.087
C4: C3 1.338, C5 1.453, H15 1.084
C5: C4 1.453, C6 1.338, H16 1.085
C6: C5 1.338, C7 1.482, H17 1.083
C7: C6 1.482, F8 1.362, F9 1.363, H18 1.090
F8: C7 1.362
F9: C7 1.363

Double bonds: C3=C4, C5=C6

C3=C4 E: C2 and C5 on opposite sides
C5=C6 E: C4 and C7 on opposite sides

SMILES: NC/C=C/C=C/C(F)F